**Calculated reaction enthalpies from bond strengths (gas phase, 298.15 K, bond dissociation enthalpies in kJ/mol, ±2 kJ/mol)**

CCc1ccc2nc(CN)[nH]c2c1 + O (water) → CC(O)c1ccc2nc(CN)[nH]c2c1 + [H][H] (hydrogen)
Broken: C-H in CCc1ccc2nc(CN)[nH]c2c1 363, O-H in O (water) 496
Formed: C-O in CC(O)c1ccc2nc(CN)[nH]c2c1 349, H-H in [H][H] (hydrogen) 435
ΔH = 859 - 784 = 75 kJ/mol

COCC(=O)C=CCF + O (water) → CO (methanol) + O=C(C=CCF)CO
Broken: C-O in COCC(=O)C=CCF 348, O-H in O (water) 496
Formed: C-O in CO (methanol) 384, O-H in O=C(C=CCF)CO 455
ΔH = 844 - 839 = 5 kJ/mol